**Geometry (computed, isolated molecules, Å, at the energy minimum)**

N#C[C@](O)(F)CCCO, C5H8FNO2

Rotational constants (GHz): 3.148, 0.982, 0.931

17
N#C[C@](O)(F)CCCO
H -1.076 -1.528 1.266
H -0.876 -1.483 -0.472
H -1.802 0.606 0.789
H 2.624 -1.321 -0.343
H -0.147 0.919 1.280
N -1.439 3.653 -0.482
C -0.761 0.440 0.516
C -0.499 -1.067 0.463
O 0.745 1.256 -1.238
H 1.176 0.396 -1.075
O 1.695 -1.141 -0.500
C -1.034 2.586 -0.656
H 0.979 -2.580 0.797
H 1.360 -1.018 1.546
C 0.938 -1.499 0.660
C -0.539 1.191 -0.795
F -1.345 0.588 -1.755

COC(=O)/C=C\c1cccc(-c2ccco2)c1, C14H12O3

Rotational constants (GHz): 0.680, 0.281, 0.199

29
COC(=O)/C=C\c1cccc(-c2ccco2)c1
C -1.845 0.162 0.262
H 0.947 -3.183 1.552
C -2.887 -0.506 0.910
H -3.882 -0.086 0.895
H -4.266 3.586 -1.224
H 0.247 0.132 -0.222
C -2.076 3.335 -1.588
H -1.168 -3.173 2.092
C -3.327 3.073 -1.137
C -1.357 -2.238 1.579
C 2.808 -0.792 -0.115
C -2.076 1.418 -0.437
H 4.627 1.082 -0.387
C 1.010 -2.238 1.022
O -3.348 1.910 -0.434
C -0.296 -1.581 0.937
H 3.026 -2.676 0.865
C -0.558 -0.378 0.278
C -1.256 2.256 -1.132
H -3.442 -2.224 2.064
H 5.856 -0.114 -0.886
C -2.636 -1.705 1.566
O 2.225 0.158 -0.585
H 4.436 0.214 -1.918
C 2.264 -1.951 0.615
O 4.146 -0.929 -0.210
C 4.802 0.139 -0.898
H -1.774 4.186 -2.170
H -0.202 2.121 -1.295